# Computed enthalpies of isomers (isolated molecules, 298.15 K)

## C8H12NOP (±0.5 kcal/mol)

isomer: relative enthalpy (kcal/mol)
- CC#C/C=N/C(=O)CP(C)C: 77.1
- CP(C)/C=N/Cc1ccco1: 64.4
- C#CCCC(=O)/N=C/P(C)C: 82.7
- CP(C)(=O)Cc1ccncc1: 0.0
- C#CC[C@H]1NC(=O)[C@@H]1P(C)C: 75.5

## C11H12BNO5 (±0.8 kcal/mol)

- C=CO[C@H](/C=C/c1ccc([N+](=O)[O-])cc1)B(O)O: 112.0
- COc1ccc([C@H]2C(=O)NC(=O)[C@@H]2B(O)O)cc1: 0.0
- C=C(CO/C=C\c1ccc([N+](=O)[O-])cc1)B(O)O: 109.9

## C12H9BrO (±0.6 kcal/mol)

- Brc1cccc(/C=C/c2ccco2)c1: 31.0
- Br/C=C/c1cccc(-c2ccco2)c1: 33.1
- CC(=O)c1ccc2cc(Br)ccc2c1: 0.0
- C=Cc1cc(Br)oc1-c1ccccc1: 35.8

## C8H14O3 (±0.5 kcal/mol)

- C=CC[C@H](COC)OC(C)=O: 5.7
- C=CCC[C@H](OC)OC(C)=O: 0.0

## C16H25N3O2S (±0.3 kcal/mol)

- O=S(=O)(Nc1ccn[nH]1)[C@]12CCC[C@H]3CCCC[C@@H]3[C@H]1CC2: 1.5
- O=S(=O)(Nc1ccn[nH]1)[C@]12CCC[C@@H]3CCCC[C@H]3[C@@H]1CC2: 4.3
- O=S(=O)(Nc1ccn[nH]1)[C@]12CCC[C@@H]3CCCC[C@H]3[C@H]1CC2: 0.0
- O=S(=O)(Nc1ccn[nH]1)[C@]12CCC[C@H]3CCCC[C@H]3[C@@H]1CC2: 6.1

## C14H30N2O (±0.3 kcal/mol)

- CC(C)(C)[C@H]1CCC[C@@](CN)(CCO)CNC1: 0.0
- CC(C)(C)[C@H]1CCC[C@](CN)(CCO)CNC1: 1.6

## C6H14BClN2O4S (±0.2 kcal/mol)

- NCOB(O)[C@]1(Cl)CCC[C@@H]1S(N)(=O)=O: 1.3
- NCOB(O)[C@]1(Cl)CCC[C@H]1S(N)(=O)=O: 0.0

## C11H12O2 (±0.2 kcal/mol)

- CC#C[C@@H]1C=C[C@H](C(=O)OC)C=C1: 0.1
- CC#C[C@@H]1C=C[C@@H](C(=O)OC)C=C1: 0.0